Proton affinities (computed, gas phase, 298.15 K, from a machine-learned potential, ±0.6 kcal/mol)

C=CC(OCC=CNC(C)=O)c1cccs1

ion formed: atom | proton affinity (kcal/mol)
C=CC(OCC=CNC(C)=[OH+])c1cccs1: O | 220.8
C=CC([OH+]CC=CNC(C)=O)c1cccs1: O | 204.5

C=CC(OCC=CO)c1ccc(N)cc1

C=CC([OH+]CC=CO)c1ccc(N)cc1: O | 213.5
C=CC(OCC=CO)c1ccc([NH3+])cc1: N | 211.3

C=CC(OCC=CO)c1cccs1

C=CC([OH+]CC=CO)c1cccs1: O | 208.7